**Computed geometry (isolated molecules, Å, at the energy minimum)**

13
C3H6BrNOS
H -0.6770 1.4002 -1.7544
H 0.5756 -1.0821 2.1320
O 0.0404 2.2261 0.7844
H 0.6225 0.1930 -2.0625
Br 1.4440 -2.1482 -0.3586
C -0.5741 -0.2821 0.4514
S 0.6418 1.0166 0.1798
N -0.3158 -1.7124 0.2291
C -0.3635 -1.1804 1.6038
H -1.2050 -1.5381 2.1783
C 0.3667 1.1391 -1.5896
H 1.0138 1.9331 -1.9535
H -1.5693 0.0353 0.1598
SMILES: C[S@@](=O)[C@@H]1C[N@]1Br

13
C3H6BrNOS
O 1.4979 -1.3969 1.2980
H 0.9690 -0.2088 -1.2502
S 0.2778 -0.6076 1.0432
H -1.7610 -1.1528 -0.0972
C 0.5727 0.3757 -0.4273
H -0.5617 1.8691 -1.6401
C -0.8776 -1.7088 0.2106
Br 1.5084 2.3652 1.4033
H -0.9745 1.8157 0.1508
C -0.2788 1.5689 -0.6415
N 1.1527 1.7191 -0.3468
H -1.1458 -2.4707 0.9378
H -0.3790 -2.1682 -0.6407
SMILES: C[S@@](=O)[C@H]1C[N@@]1Br

13
C3H6BrNOS
C -0.2867 0.1700 -0.7777
S 1.3563 -0.4736 -0.3872
H 1.6004 1.5960 0.7672
Br -2.5012 1.5118 0.2782
H -2.1780 -0.5864 -1.6077
O 1.1734 -1.8653 0.0802
N -1.2804 0.0574 0.2975
H 0.7953 0.3381 1.7667
C -1.3899 -0.7990 -0.9010
H -0.2829 1.0625 -1.3899
H 2.5651 0.2750 1.4840
H -1.1715 -1.8350 -0.6769
C 1.6001 0.5485 1.0666
SMILES: C[S@@](=O)[C@H]1C[N@]1Br